## Conformers of O=C(O)C/C=C/C=N\c1ccc([N+](=O)[O-])cc1, computed (gas phase, atoms numbered as in the SMILES, hydrogens last, from a machine-learned potential, ±0.004 eV)

conformer,shape,relative energy (eV)
1,O1-C2-O3-H18 0°; O1-C2-C4-C5 -7°; C2-C4-C5-C6 -129°; C5-C6-C7-N8 -179°; C7-N8-C9-C10 88°,0.000
2,O1-C2-O3-H18 0°; O1-C2-C4-C5 -128°; C2-C4-C5-C6 119°; C5-C6-C7-N8 -179°; C7-N8-C9-C10 -82°,0.028
3,O1-C2-O3-H18 0°; O1-C2-C4-C5 127°; C2-C4-C5-C6 -119°; C5-C6-C7-N8 180°; C7-N8-C9-C10 -86°,0.028
4,O1-C2-O3-H18 -1°; O1-C2-C4-C5 -34°; C2-C4-C5-C6 -3°; C5-C6-C7-N8 -180°; C7-N8-C9-C10 -114°,0.054